## Geometry (calculated, isolated molecules, Å, at the energy minimum)

36
C13H19N3S
C 1.115 -0.627 0.317
N 0.140 -0.796 -0.489
H -2.766 0.403 -1.614
H -2.000 -1.176 -1.821
C 0.778 2.735 -1.143
H -1.612 1.957 2.006
C -0.731 0.295 -0.919
C -0.154 0.827 -2.241
H -2.071 -1.561 0.613
H 4.558 -3.199 2.216
H -3.555 1.101 0.782
H 1.796 1.086 -1.723
H 1.356 0.331 0.777
C -1.489 1.075 1.372
H -1.678 2.124 -0.467
C -2.833 0.376 1.169
C 3.064 -1.731 1.497
H 0.018 3.379 -1.611
H -3.219 0.024 2.126
N 1.030 1.654 -2.066
N 0.330 2.249 0.165
C -2.713 -0.787 0.186
H 0.176 3.036 0.786
C 3.051 -3.951 0.864
C -2.110 -0.332 -1.139
C -0.914 1.497 0.030
C 3.687 -3.000 1.612
S 1.703 -3.321 0.018
H -3.692 -1.238 0.018
C 1.973 -1.749 0.664
H 1.687 3.316 -1.007
H -0.792 0.407 1.882
H 0.082 -0.011 -2.897
H -0.919 1.437 -2.730
H 3.309 -4.992 0.766
H 3.398 -0.836 2.001

Structure: C(=N\[C@@]12CCCC[C@H]1NCNC2)/c1cccs1

48
C17H28N2O
H -0.122 3.819 0.251
C 1.964 2.538 2.697
H 2.051 -1.467 -0.095
C 0.916 -3.264 -0.590
H 1.563 4.529 1.933
H 1.369 2.686 3.604
C -0.077 1.731 0.677
H -0.673 3.148 3.037
H 2.512 0.917 1.399
C -1.012 -4.660 -1.997
H 0.342 -2.906 -3.154
H -2.914 3.482 2.560
H -1.805 2.134 -0.534
C 1.829 1.092 2.235
O -2.403 1.895 1.430
C -1.565 1.530 0.352
H 1.441 0.653 -2.135
H -2.469 3.873 0.876
H -0.222 -5.224 -2.493
H -1.648 -0.841 -2.162
C -0.439 -3.436 -1.249
C 0.399 0.793 1.793
H 0.863 -3.423 0.488
C -0.544 -2.662 -2.560
C 1.509 3.493 1.598
C -0.620 -1.164 -2.341
H 0.312 -0.247 1.481
C -2.218 3.268 1.755
H 1.636 -3.982 -0.989
N 0.719 1.623 -0.551
H 2.009 -1.823 -1.806
N -0.883 3.593 2.153
C 0.814 0.561 -1.243
H -2.632 -3.313 -2.608
H -1.791 0.489 0.129
C 0.241 -0.824 -1.090
H 2.116 0.406 3.033
H -0.257 -0.609 -3.209
H -0.395 -0.880 -0.212
H -1.745 -3.915 -4.028
H -0.279 0.914 2.642
H -1.663 -5.342 -1.455
C -1.661 -3.642 -2.979
H 2.997 2.757 2.971
H -1.227 -3.065 -0.586
C 1.403 -1.824 -0.896
C 0.089 3.205 1.132
H 2.169 3.382 0.737

Structure: C(=N/[C@@]12CCCC[C@@H]1NCOC2)/[C@@H]1CC[C@@H]2CC[C@H]2C1

48
C17H28N2O
H -1.701 -1.245 0.970
C 0.885 -1.919 0.257
H 0.243 -4.500 -0.803
N 1.104 -2.518 -2.478
O 2.099 -1.717 -0.439
H 0.867 3.686 2.307
H -2.940 -3.390 0.887
C 1.411 1.426 1.124
C -1.952 -3.325 0.429
H 3.122 -2.382 -2.044
H -0.232 1.639 -1.327
C -0.210 -2.649 -1.841
H -2.446 -1.503 -0.594
H 2.921 2.968 1.040
H -1.562 5.528 0.461
N -0.302 -0.341 -1.291
H 1.524 1.376 2.212
C -1.662 -1.868 0.075
H -2.053 1.997 0.767
H 2.039 0.641 0.701
C -0.498 3.532 0.684
H -2.088 -5.248 -0.547
C 0.668 5.291 0.910
C 1.907 2.811 0.669
C -0.851 4.983 1.076
H -2.657 -3.899 -1.516
H -1.144 5.051 2.124
C 2.187 -2.618 -1.543
H 1.138 -1.603 -2.913
C 0.906 3.797 1.216
H -0.472 -4.691 -2.388
H 0.844 -2.948 0.636
H 0.901 -1.256 1.116
H -1.164 2.258 2.266
C -0.212 0.767 -0.672
H 2.233 -3.639 -1.153
H -0.340 0.218 1.379
H -1.239 -3.684 1.174
H 0.901 5.531 -0.128
C -1.882 -4.210 -0.809
C -1.067 2.225 1.178
H -0.949 -2.326 -2.577
C -0.073 1.095 0.796
H 1.944 2.874 -0.422
C -0.516 -4.096 -1.476
H 1.120 6.031 1.566
H -0.429 3.517 -0.409
C -0.327 -1.666 -0.650

Structure: C(=N/[C@@]12CCCC[C@@H]1NCOC2)/[C@H]1CC[C@H]2CC[C@@H]2C1

48
C17H28N2O
H 2.684 3.842 0.647
H -1.141 -2.416 0.645
H -1.539 0.904 -2.006
H 0.973 -1.045 0.876
H 2.454 -0.317 1.501
H -3.168 -3.665 -3.511
H 3.393 0.981 -0.131
N 1.039 1.566 3.648
H -2.984 -0.001 -1.585
H 3.470 1.478 2.400
H -2.455 -1.124 -4.864
H -0.641 -3.064 -2.099
C 2.873 2.372 2.204
H 4.282 3.121 0.748
H 1.041 0.851 -0.925
H 2.538 0.150 3.847
C 1.359 -0.298 1.565
H 1.064 -0.157 4.792
C -2.480 -2.687 -1.043
H -0.203 -0.702 -0.607
H 0.750 2.494 -0.390
H -0.605 -0.900 -3.239
C -2.620 -1.497 -3.856
C -1.256 -0.529 -0.400
C -1.570 -1.125 -2.782
O 0.950 -0.701 2.857
C -1.610 -2.597 -2.282
H -2.606 -3.723 -0.726
H 3.129 3.094 2.979
N -0.609 1.216 1.340
C -2.316 -2.992 -3.598
H 3.032 2.282 -1.245
H -3.479 -2.318 -1.291
C -1.429 0.534 0.651
H -2.483 0.752 0.850
H -2.684 -1.616 0.819
C 1.384 2.070 2.316
C 2.806 1.896 -0.250
H -3.627 -1.220 -3.544
C 1.314 1.584 -0.164
C -1.901 -0.085 -1.719
H -1.619 -3.398 -4.330
C 0.855 1.110 1.221
H 0.031 1.613 3.738
C 3.216 2.901 0.818
C 1.445 0.204 3.841
H 0.842 3.009 2.185
C -1.895 -1.846 0.099

Structure: C(=N/[C@@]12CCCC[C@@H]1NCOC2)/[C@H]1CC[C@H]2CC[C@H]2C1

51
C18H29NO2S
H -1.360 4.646 1.771
C 2.198 -3.596 0.297
H 0.117 -3.520 0.713
H 2.847 0.419 -1.246
H -4.579 1.330 0.064
C -2.852 0.103 0.445
C -0.350 2.870 -0.754
C -2.541 2.091 -1.678
C 2.690 -0.428 -0.574
H -2.381 -0.779 0.001
H -3.181 -0.178 1.448
H 2.395 -3.853 1.340
H 0.591 0.667 2.810
C 0.344 -0.096 -1.264
H 0.571 2.556 -0.260
H -0.184 3.302 1.715
H -4.407 1.295 -2.401
H -0.126 3.198 -1.768
C 1.245 -0.301 -0.053
O 1.224 0.789 0.865
H -4.731 -0.323 -0.511
H 0.521 -2.851 -0.838
C -3.561 0.966 -1.796
H 4.066 -3.585 -0.763
H -0.328 -1.285 0.944
C -1.325 1.683 -0.835
H 2.380 -2.049 -2.002
C 0.737 -1.486 0.795
H 4.026 -1.512 -1.822
H -3.098 0.123 -2.317
H 0.650 -0.784 -2.056
H -0.926 0.825 1.094
S -2.465 2.568 1.550
C -1.095 3.717 1.273
O -0.891 3.995 -0.083
C 3.115 -1.727 -1.261
H 2.349 0.716 2.598
C 0.848 -2.888 0.204
N -0.650 0.625 -1.595
C -4.038 0.515 -0.421
H -3.002 2.969 -1.226
H 2.084 -4.549 -0.223
H 0.928 -1.685 2.966
H -2.174 2.375 -2.666
C 1.422 0.302 2.202
H 2.462 -1.601 2.101
H 3.353 -0.261 0.277
C -1.790 1.197 0.555
C 3.418 -2.855 -0.277
C 1.440 -1.224 2.124
H 4.011 -2.429 0.537

Structure: C(=N/[C@@]12CCCC[C@@H]1SCOC2)/[C@]12CCCCC[C@H]1CCO2

51
C18H29NO2S
C -3.632 -0.685 0.238
H -1.845 -1.401 1.181
C -1.188 -0.415 -0.595
C -1.891 -0.201 -1.948
H 0.201 -1.730 1.301
H -2.663 1.963 -0.198
H 2.915 0.479 -1.407
C -2.158 -0.533 0.603
H 1.447 -0.406 4.298
H -2.654 -0.980 -1.996
H 5.054 -0.002 0.712
H 4.092 -0.827 -1.389
H -2.023 0.323 1.265
H -0.497 1.647 -0.835
C 2.534 -1.023 0.083
H 4.240 2.054 1.799
C -2.574 1.139 -2.182
H -1.843 1.899 -2.466
C 0.842 -1.099 1.907
H 2.991 2.247 0.568
H -3.749 -1.527 -0.445
H -1.153 -0.846 -3.910
H -5.052 0.289 -1.077
C -4.299 0.583 -0.342
H 3.216 -0.082 2.506
O 0.010 -0.419 2.831
H -0.047 0.191 -2.999
H 3.115 -1.713 0.704
S 1.702 1.654 3.101
C 3.581 1.513 1.117
H -3.248 1.031 -3.036
C -3.361 1.619 -0.964
C 2.632 0.639 1.923
H 0.875 -1.903 -2.314
H -0.663 -2.750 -2.543
C -0.180 0.715 -0.363
N 0.926 0.825 0.251
H 1.543 -1.742 2.457
C 3.490 -0.177 -0.751
H -4.842 1.085 0.460
H -4.167 -0.973 1.144
C 1.669 -0.168 1.019
H 0.059 0.695 4.514
O -0.530 -1.674 -0.803
H -3.949 2.494 -1.245
C 4.395 0.663 0.145
C -0.207 -1.822 -2.197
C -0.788 -0.606 -2.913
C 0.757 0.279 3.793
H 1.879 -1.626 -0.543
H 5.037 1.305 -0.459

Structure: C(=N/[C@@]12CCCC[C@H]1SCOC2)/[C@@]12CCCCC[C@H]1CCO2